## Reaction enthalpies from bond strengths, calculated (gas phase, 298.15 K, bond dissociation enthalpies in kcal/mol, from a machine-learned potential, ±0.5 kcal/mol)

O=Cc1ccn[nH]1 + hydrogen peroxide, OO -> water, O + O=C(O)c1ccn[nH]1: ΔH -86.8 kcal/mol
  broken: H-C in O=Cc1ccn[nH]1 92.2, O-O in hydrogen peroxide, OO 50.1
  formed: H-O in water, O 118.6, C-O in O=C(O)c1ccn[nH]1 110.5

OB(O)c1ccn[nH]1 + chlorine, ClCl -> OB(O)c1[nH]ncc1Cl + hydrogen chloride, Cl: ΔH -28.4 kcal/mol
  broken: C-H in OB(O)c1ccn[nH]1 119.5, Cl-Cl in chlorine, ClCl 57.8
  formed: C-Cl in OB(O)c1[nH]ncc1Cl 102.7, H-Cl in hydrogen chloride, Cl 103.0